Conformers (calculated, isolated molecules, atoms numbered as in the SMILES, hydrogens last, machine-learned potential, ±0.004 eV)

**N[C@H](CCCO)C1CC1**

conformer	shape	ΔE (eV)
1	H10-N1-C2-C3 62°; N1-C2-C3-C4 75°; C2-C3-C4-C5 -70°; C3-C4-C5-O6 76°; C4-C5-O6-H19 -63°; hydrogen bond O6-H···N1 1.87 Å	0.000
2	H10-N1-C2-C3 66°; N1-C2-C3-C4 79°; C2-C3-C4-C5 -72°; C3-C4-C5-O6 74°; C4-C5-O6-H19 -64°; hydrogen bond O6-H···N1 1.87 Å	0.014
3	H10-N1-C2-C3 -58°; N1-C2-C3-C4 -39°; C2-C3-C4-C5 -54°; C3-C4-C5-O6 81°; C4-C5-O6-H19 -22°; hydrogen bond O6-H···N1 1.92 Å	0.039
4	H10-N1-C2-C3 63°; N1-C2-C3-C4 62°; C2-C3-C4-C5 -177°; C3-C4-C5-O6 -65°; C4-C5-O6-H19 65°	0.102
5	H10-N1-C2-C3 -64°; N1-C2-C3-C4 175°; C2-C3-C4-C5 -178°; C3-C4-C5-O6 179°; C4-C5-O6-H19 179°	0.103

**N[C@H](CCCO)C1CCC1**

conformer	shape	ΔE (eV)
1	H11-N1-C2-C3 -77°; N1-C2-C3-C4 -78°; C2-C3-C4-C5 55°; C3-C4-C5-O6 46°; C4-C5-O6-H20 -77°; hydrogen bond O6-H···N1 2.00 Å	0.000
2	H11-N1-C2-C3 -63°; N1-C2-C3-C4 -68°; C2-C3-C4-C5 76°; C3-C4-C5-O6 -77°; C4-C5-O6-H20 56°; hydrogen bond O6-H···N1 1.86 Å	0.055
3	H11-N1-C2-C3 176°; N1-C2-C3-C4 -63°; C2-C3-C4-C5 172°; C3-C4-C5-O6 65°; C4-C5-O6-H20 -65°	0.090
4	H11-N1-C2-C3 51°; N1-C2-C3-C4 69°; C2-C3-C4-C5 -69°; C3-C4-C5-O6 -56°; C4-C5-O6-H20 179°	0.097
5	H11-N1-C2-C3 177°; N1-C2-C3-C4 53°; C2-C3-C4-C5 57°; C3-C4-C5-O6 172°; C4-C5-O6-H20 171°	0.099

**N[C@H](CCCO)OC(F)(F)F**

conformer	shape	ΔE (eV)
1	H12-N1-C2-C3 179°; N1-C2-C3-C4 79°; C2-C3-C4-C5 -68°; C3-C4-C5-O6 76°; C4-C5-O6-H21 -68°; hydrogen bond O6-H···N1 1.95 Å	0.000
2	H12-N1-C2-C3 -174°; N1-C2-C3-C4 -44°; C2-C3-C4-C5 -63°; C3-C4-C5-O6 74°; C4-C5-O6-H21 -85°; hydrogen bond O6-H···O7 2.01 Å	0.014
3	H12-N1-C2-C3 -179°; N1-C2-C3-C4 177°; C2-C3-C4-C5 -75°; C3-C4-C5-O6 63°; C4-C5-O6-H21 62°	0.046
4	H12-N1-C2-C3 179°; N1-C2-C3-C4 -180°; C2-C3-C4-C5 -61°; C3-C4-C5-O6 -56°; C4-C5-O6-H21 -179°	0.051
5	H12-N1-C2-C3 56°; N1-C2-C3-C4 176°; C2-C3-C4-C5 -174°; C3-C4-C5-O6 61°; C4-C5-O6-H21 68°	0.065

**N[C@H](CCF)C(F)(F)F**

conformer	shape	ΔE (eV)
1	H10-N1-C2-C3 -178°; N1-C2-C3-C4 62°; C2-C3-C4-F5 176°; N1-C2-C6-F7 63°	0.000
2	H10-N1-C2-C3 -51°; N1-C2-C3-C4 80°; C2-C3-C4-F5 -62°; N1-C2-C6-F7 -54°	0.027
3	H10-N1-C2-C3 60°; N1-C2-C3-C4 -72°; C2-C3-C4-F5 58°; N1-C2-C6-F7 178°	0.035
4	H10-N1-C2-C3 52°; N1-C2-C3-C4 48°; C2-C3-C4-F5 -84°; N1-C2-C6-F7 63°	0.056
5	H10-N1-C2-C3 71°; N1-C2-C3-C4 -61°; C2-C3-C4-F5 173°; N1-C2-C6-F7 178°	0.077

**N[C@H](CCF)c1ccc(Cl)cc1**

conformer	shape	ΔE (eV)
1	H13-N1-C2-C3 -59°; N1-C2-C3-C4 179°; C2-C3-C4-F5 -60°; N1-C2-C6-C7 41°	0.000
2	H13-N1-C2-C3 -55°; N1-C2-C3-C4 76°; C2-C3-C4-F5 -63°; N1-C2-C6-C7 39°	0.030
3	H13-N1-C2-C3 180°; N1-C2-C3-C4 176°; C2-C3-C4-F5 -58°; N1-C2-C6-C7 -130°	0.047
4	H13-N1-C2-C3 -59°; N1-C2-C3-C4 179°; C2-C3-C4-F5 -176°; N1-C2-C6-C7 -134°	0.060
5	H13-N1-C2-C3 179°; N1-C2-C3-C4 60°; C2-C3-C4-F5 176°; N1-C2-C6-C7 -123°	0.086

**N[C@H](CCO)CB(O)O**

conformer	shape	ΔE (eV)
1	H10-N1-C2-C3 -170°; N1-C2-C3-C4 -178°; C2-C3-C4-O5 -58°; C3-C4-O5-H17 180°; N1-C2-C6-B7 59°; hydrogen bond O9-H···N1 1.91 Å	0.000
2	H10-N1-C2-C3 -60°; N1-C2-C3-C4 -65°; C2-C3-C4-O5 62°; C3-C4-O5-H17 -39°; N1-C2-C6-B7 -66°; hydrogen bond N1-H···O8 2.27 Å; hydrogen bond O5-H···N1 1.96 Å	0.085
3	H10-N1-C2-C3 -53°; N1-C2-C3-C4 -179°; C2-C3-C4-O5 -56°; C3-C4-O5-H17 -67°; N1-C2-C6-B7 59°; hydrogen bond O9-H···N1 1.93 Å	0.140
4	H10-N1-C2-C3 62°; N1-C2-C3-C4 72°; C2-C3-C4-O5 -64°; C3-C4-O5-H17 -178°; N1-C2-C6-B7 -56°; hydrogen bond N1-H···O5 2.22 Å	0.252